**Fish of single atoms of Mg and O, Mg7O8, computed**

Start (Å):
O (5.68, -0.05, -0.05); Mg (3.95, 0.91, -0.02); O (2.10, 1.82, 0.11); Mg (0.39, 2.57, -0.15); O (-1.19, 1.76, -0.02); Mg (-2.78, 0.34, 0.04); O (-4.17, -0.86, -0.04); Mg (-5.69, -1.92, -0.00); O (-5.64, -0.04, 0.01); Mg (-5.77, 2.02, -0.14); O (-4.24, 0.94, -0.00); Mg (-1.20, -1.80, -0.05); O (0.23, -2.64, -0.04); Mg (2.04, -1.72, -0.01); O (3.73, -0.90, -0.00)

Relaxed: Mg7O8
Energy released: 376 kcal/mol, ±2%

Relaxed positions (Å):
O 4.22 -1.37 -0.62
Mg 4.23 0.35 0.24
O 2.48 0.83 0.13
Mg 0.63 0.78 0.02
O -1.22 1.03 -0.04
Mg -3.08 1.00 -0.09
O -3.23 -0.92 -0.17
Mg -5.06 -1.23 -0.23
O -5.72 0.65 -0.16
Mg -6.66 2.31 -0.19
O -4.76 1.90 -0.11
Mg -1.35 -0.97 -0.12
O 0.49 -1.22 -0.06
Mg 2.34 -1.30 0.04
O 4.11 -1.43 0.96

**Tree of single atoms of Br and K, K5Br7**

Start (Å):
Br (0.02, 0.04, -0.07); Br (-0.02, 3.27, 0.03); K (-0.09, 6.51, -0.04); K (-0.03, 9.81, 0.01); K (0.06, 13.05, 0.10); K (-0.02, 16.26, -0.07); Br (-6.99, 6.98, -0.04); Br (-3.53, 5.60, -0.01); Br (3.49, 5.89, 0.00); Br (6.99, 6.87, -0.02); K (-4.54, 12.80, 0.03); Br (4.67, 12.83, 0.02)

Relaxed: K5Br7
Energy released: 439 kcal/mol, ±2%

Heated to 2200 K, 1.5 ps at each temperature: K5Br5 and Br2